Isomers, calculated (isolated molecules, 298.15 K, ±0.01 eV)

**C11H19N5OS**

| isomer | relative enthalpy (eV) |
| --- | --- |
| Oc1nc(CN[C@H]2CN[C@@H]3NCCC[C@H]3C2)ns1 | 0.000 |
| Oc1nc(CN[C@H]2CN[C@H]3NCCC[C@@H]3C2)ns1 | 0.075 |
| Oc1nc(CN[C@H]2CN[C@@H]3NCCC[C@@H]3C2)ns1 | 0.203 |
| Oc1nc(CN[C@H]2CN[C@H]3NCCC[C@H]3C2)ns1 | 0.341 |

**C9H17NOS**

| isomer | relative enthalpy (eV) |
| --- | --- |
| C=C[C@H](CN)C[C@H](C=C)[S@@](C)=O | 0.000 |
| C=C[C@H](CN)C[C@H](C=C)[S@](C)=O | 0.013 |
| C=C[C@H](CN)C[C@@H](C=C)[S@@](C)=O | 0.025 |
| C=C[C@H](CN)C[C@@H](C=C)[S@](C)=O | 0.010 |

**C12H16O2**

| isomer | relative enthalpy (eV) |
| --- | --- |
| C=C[C@H](C#CC)C[C@@H](C=C)OC(C)=O | 0.034 |
| C=C[C@H](C#CC)C[C@H](C=C)OC(C)=O | 0.000 |